Bond lengths and angles (calculated, gas phase, atoms numbered as in the SMILES, hydrogens last):

COC(=O)CN(C=O)Cc1ccc(Cl)cc1:

| bond | length (Å) |
| --- | --- |
| C1-O2 | 1.435 |
| O2-C3 | 1.333 |
| C3=O4 | 1.204 |
| C3-C5 | 1.522 |
| C5-N6 | 1.440 |
| N6-C7 | 1.359 |
| C7=O8 | 1.214 |
| N6-C9 | 1.458 |
| C9-C10 | 1.508 |
| C10:C11 | 1.397 |
| C11:C12 | 1.387 |
| C12:C13 | 1.391 |
| C13-Cl14 | 1.732 |
| C13:C15 | 1.386 |
| C15:C16 | 1.393 |
| C16:C10 | 1.391 |
| C1-H17 | 1.087 |
| C1-H18 | 1.083 |
| C1-H19 | 1.087 |
| C5-H20 | 1.091 |
| C5-H21 | 1.089 |
| C7-H22 | 1.100 |
| C9-H23 | 1.088 |
| C9-H24 | 1.091 |
| C11-H25 | 1.082 |
| C12-H26 | 1.080 |
| C15-H27 | 1.080 |
| C16-H28 | 1.083 |

| angle | value (degrees) |
| --- | --- |
| C1-O2-C3 | 114.7 |
| O2-C3-O4 | 124.9 |
| O2-C3-C5 | 111.3 |
| O4-C3-C5 | 123.8 |
| C3-C5-N6 | 114.8 |
| C5-N6-C7 | 120.7 |
| C5-N6-C9 | 118.8 |
| C7-N6-C9 | 119.4 |
| N6-C7-O8 | 124.9 |
| N6-C9-C10 | 113.0 |
| C9-C10-C11 | 119.8 |
| C9-C10-C16 | 121.1 |
| C11-C10-C16 | 119.1 |
| C10-C11-C12 | 120.6 |

COCCN(C=O)CC(F)(F)F:

| bond | length (Å) |
| --- | --- |
| C1-O2 | 1.410 |
| O2-C3 | 1.413 |
| C3-C4 | 1.511 |
| C4-N5 | 1.455 |
| N5-C6 | 1.360 |
| C6=O7 | 1.213 |
| N5-C8 | 1.438 |
| C8-C9 | 1.514 |
| C9-F10 | 1.335 |
| C9-F11 | 1.337 |
| C9-F12 | 1.336 |
| C1-H13 | 1.093 |
| C1-H14 | 1.086 |
| C1-H15 | 1.094 |
| C3-H16 | 1.096 |
| C3-H17 | 1.095 |
| C4-H18 | 1.088 |
| C4-H19 | 1.088 |
| C6-H20 | 1.100 |
| C8-H21 | 1.089 |
| C8-H22 | 1.087 |

| angle | value (degrees) |
| --- | --- |
| C1-O2-C3 | 111.6 |
| O2-C3-C4 | 108.2 |
| C3-C4-N5 | 112.0 |
| C4-N5-C6 | 118.8 |
| C4-N5-C8 | 120.2 |
| C6-N5-C8 | 120.7 |
| N5-C6-O7 | 124.3 |
| N5-C8-C9 | 112.6 |
| C8-C9-F10 | 111.6 |
| C8-C9-F11 | 112.2 |
| C8-C9-F12 | 110.1 |
| F10-C9-F11 | 107.3 |
| F10-C9-F12 | 107.7 |
| F11-C9-F12 | 107.6 |

COCCN(C=O)CCl:

| bond | length (Å) |
| --- | --- |
| C1-O2 | 1.410 |
| O2-C3 | 1.412 |
| C3-C4 | 1.510 |
| C4-N5 | 1.453 |
| N5-C6 | 1.364 |
| C6=O7 | 1.211 |
| N5-C8 | 1.414 |
| C8-Cl9 | 1.815 |
| C1-H10 | 1.086 |
| C1-H11 | 1.094 |
| C1-H12 | 1.094 |
| C3-H13 | 1.095 |
| C3-H14 | 1.096 |
| C4-H15 | 1.089 |
| C4-H16 | 1.088 |
| C6-H17 | 1.100 |
| C8-H18 | 1.085 |
| C8-H19 | 1.083 |

| angle | value (degrees) |
| --- | --- |
| C1-O2-C3 | 111.6 |
| O2-C3-C4 | 108.3 |
| C3-C4-N5 | 111.9 |
| C4-N5-C6 | 119.4 |
| C4-N5-C8 | 119.7 |
| C6-N5-C8 | 120.6 |
| N5-C6-O7 | 124.3 |
| N5-C8-Cl9 | 112.6 |

COCCN(C=O)CS:

| bond | length (Å) |
| --- | --- |
| C1-O2 | 1.411 |
| O2-C3 | 1.405 |
| C3-C4 | 1.516 |
| C4-N5 | 1.449 |
| N5-C6 | 1.360 |
| C6=O7 | 1.216 |
| N5-C8 | 1.439 |
| C8-S9 | 1.826 |
| C1-H10 | 1.086 |
| C1-H11 | 1.094 |
| C1-H12 | 1.093 |
| C3-H13 | 1.097 |
| C3-H14 | 1.095 |
| C4-H15 | 1.091 |
| C4-H16 | 1.090 |
| C6-H17 | 1.097 |
| C8-H18 | 1.087 |
| C8-H19 | 1.085 |
| S9-H20 | 1.338 |

| angle | value (degrees) |
| --- | --- |
| C1-O2-C3 | 112.0 |
| O2-C3-C4 | 107.3 |
| C3-C4-N5 | 113.3 |
| C4-N5-C6 | 120.5 |
| C4-N5-C8 | 120.5 |
| C6-N5-C8 | 117.2 |
| N5-C6-O7 | 123.7 |
| N5-C8-S9 | 115.4 |

COCN(C)C=O:

| bond | length (Å) |
| --- | --- |
| C1-O2 | 1.414 |
| O2-C3 | 1.403 |
| C3-N4 | 1.434 |
| N4-C5 | 1.449 |
| N4-C6 | 1.360 |
| C6=O7 | 1.213 |
| C1-H8 | 1.092 |
| C1-H9 | 1.085 |
| C1-H10 | 1.094 |
| C3-H11 | 1.095 |
| C3-H12 | 1.088 |
| C5-H13 | 1.085 |
| C5-H14 | 1.089 |
| C5-H15 | 1.090 |
| C6-H16 | 1.101 |

| angle | value (degrees) |
| --- | --- |
| C1-O2-C3 | 112.7 |
| O2-C3-N4 | 113.5 |
| C3-N4-C5 | 118.2 |
| C3-N4-C6 | 121.0 |
| C5-N4-C6 | 120.4 |
| N4-C6-O7 | 125.5 |